Isomers of C8H10N2O2, calculated (gas phase, 298.15 K, machine-learned potential, ±2 kJ/mol):

{"isomer": "Cc1c(NO)ccnc1CC=O", "enthalpy_above_the_lowest_of_these_kj_per_mol": 169}
{"isomer": "CNc1cccnc1C(=O)OC", "enthalpy_above_the_lowest_of_these_kj_per_mol": 0}